Enthalpies of isomers, computed (isolated molecules, 298.15 K)

**C6H9N3S (±0.02 eV)**

isomer: enthalpy above the lowest of these (eV)
CSc1ccnc(CN)n1: 0.000
CSc1nccc(CN)n1: 0.051
CNc1cncc(SC)n1: 0.207
CSc1ccc(CN)nn1: 1.065
CN(C)c1ccc(S)nn1: 1.280

**C19H25NOS2 (±0.04 eV)**

CC(=O)c1sccc1SCC[C@](C)(c1ccccn1)C(C)(C)C: 0.000
O[C@H](c1csc2c(CCCN3CCSC3)cccc12)C1CCC1: 0.803

**C11H16N2O2 (±0.03 eV)**

CO[C@H]1Oc2nc[nH]c2[C@@H]2CCCC[C@@H]12: 0.000
CC(=O)Oc1cccc(NCN(C)C)c1: 0.077
CN(C)N[C@H](Cc1ccccc1)C(=O)O: 0.405
CN[C@H]1CCN[C@H]2OCc3occc3[C@H]21: 1.116

**C10H11N3O (±0.01 eV)**

C#C[C@H]1CC[C@]1(C)Oc1ncncn1: 0.000
C#C[C@H]1CC[C@@]1(C)Oc1ncncn1: 0.031